## Reaction enthalpies from bond strengths (computed, gas phase, 298.15 K, bond dissociation enthalpies in kJ/mol, ±2 kJ/mol)

CCC(N)(C#N)Cc1ccccc1 + N -> CCN + N#CC(N)Cc1ccccc1: ΔH 56 kJ/mol
  broken: C-C in CCC(N)(C#N)Cc1ccccc1 311, N-H in N 449
  formed: C-N in CCN 356, C-H in N#CC(N)Cc1ccccc1 348